**Calculated electron affinities of radicals (gas phase, 298.15 K, ±0.02 eV)**

{"radical": "CSCOC(=O)[N]CO", "anion": "CSCOC(=O)[N-]CO", "electron_affinity_ev": 3.234}
{"radical": "CSCOC(=O)NC[O]", "anion": "CSCOC(=O)NC[O-]", "electron_affinity_ev": 2.617}